Calculated enthalpies of homolysis (isolated molecules, 298.15 K, from a machine-learned potential, ±0.5 kcal/mol)

**CC(=O)OCOC(=O)NCCN**

bond: radicals formed, enthalpy of homolysis (kcal/mol)
- C-C: [CH2]NC(=O)OCOC(C)=O + [CH2]N, 78.3
- C-N: [CH2]CNC(=O)OCOC(C)=O + [NH2], 87.9
- C-O: CC([O])=O + [CH2]OC(=O)NCCN, 90.1
- C-O: [CH2]OC(C)=O + NCCNC([O])=O, 90.2
- C-H: CC(=O)OCOC(=O)N[CH]CN + [H], 92.9
- C-H: CC(=O)OCOC(=O)NC[CH]N + [H], 93.7
- C-C: [CH3] + NCCNC(=O)OCO[C]=O, 94.1
- C-O: CC(=O)OC[O] + NCCN[C]=O, 96.3
- C-O: C[C]=O + NCCNC(=O)OC[O], 96.4
- C-H: [CH2]C(=O)OCOC(=O)NCCN + [H], 98.5
- C-N: CC(=O)OCOC([NH])=O + [CH2]CN, 99.7
- N-H: CC(=O)OCOC(=O)NCC[NH] + [H], 100.1
- C-H: CC(=O)O[CH]OC(=O)NCCN + [H], 100.9
- C-N: CC(=O)OCO[C]=O + [NH]CCN, 103.3
- N-H: CC(=O)OCOC(=O)[N]CCN + [H], 109.7

**CC(=O)OCOC(=O)NCCl**

- C-Cl: [CH2]NC(=O)OCOC(C)=O + [Cl], 78.8
- C-O: CC([O])=O + [CH2]OC(=O)NCCl, 90.4
- C-O: [CH2]OC(C)=O + [O]C(=O)NCCl, 92.1
- C-C: [CH3] + O=[C]OCOC(=O)NCCl, 95.6
- C-N: CC(=O)OCOC([NH])=O + [CH2]Cl, 96.6
- C-O: C[C]=O + [O]COC(=O)NCCl, 96.6
- C-H: CC(=O)OCOC(=O)N[CH]Cl + [H], 97.0
- C-O: CC(=O)OC[O] + O=[C]NCCl, 98.0
- C-H: [CH2]C(=O)OCOC(=O)NCCl + [H], 98.6
- C-N: CC(=O)OCO[C]=O + [NH]CCl, 102.3
- C-H: CC(=O)O[CH]OC(=O)NCCl + [H], 102.7
- N-H: CC(=O)OCOC(=O)[N]CCl + [H], 110.9

**CC(=O)OCOC(=O)NCN**

- C-N: [CH2]NC(=O)OCOC(C)=O + [NH2], 83.7
- C-O: CC([O])=O + [CH2]OC(=O)NCN, 90.2
- C-O: [CH2]OC(C)=O + NCNC([O])=O, 91.2
- C-N: CC(=O)OCOC([NH])=O + [CH2]N, 94.3
- C-H: CC(=O)OCOC(=O)N[CH]N + [H], 94.5
- C-C: [CH3] + NCNC(=O)OCO[C]=O, 95.1
- C-O: C[C]=O + NCNC(=O)OC[O], 96.6
- C-O: CC(=O)OC[O] + NCN[C]=O, 96.8
- C-H: [CH2]C(=O)OCOC(=O)NCN + [H], 98.5
- C-H: CC(=O)O[CH]OC(=O)NCN + [H], 102.3
- N-H: CC(=O)OCOC(=O)NC[NH] + [H], 102.5
- C-N: CC(=O)OCO[C]=O + [NH]CN, 103.2
- N-H: CC(=O)OCOC(=O)[N]CN + [H], 109.9

**CC(=O)OCOC(=O)NCN(C)C**

- C-N: [CH2]NC(=O)OCOC(C)=O + C[N]C, 76.7
- C-N: C[N]CNC(=O)OCOC(C)=O + [CH3], 80.4
- C-O: CC([O])=O + [CH2]OC(=O)NCN(C)C, 90.3
- C-O: [CH2]OC(C)=O + CN(C)CNC([O])=O, 90.7
- C-N: CC(=O)OCOC([NH])=O + [CH2]N(C)C, 92.5
- C-H: [CH2]N(C)CNC(=O)OCOC(C)=O + [H], 93.4
- C-H: CC(=O)OCOC(=O)N[CH]N(C)C + [H], 94.1
- C-C: [CH3] + CN(C)CNC(=O)OCO[C]=O, 95.0
- C-O: CC(=O)OC[O] + CN(C)CN[C]=O, 96.3
- C-O: C[C]=O + CN(C)CNC(=O)OC[O], 96.5
- C-H: [CH2]C(=O)OCOC(=O)NCN(C)C + [H], 98.5
- C-H: CC(=O)O[CH]OC(=O)NCN(C)C + [H], 101.7
- C-N: CC(=O)OCO[C]=O + CN(C)C[NH], 103.6
- N-H: CC(=O)OCOC(=O)[N]CN(C)C + [H], 108.9